## Enthalpies of isomers of C3H7O6P, computed (isolated molecules, 298.15 K, machine-learned potential, ±1.9 kJ/mol)

isomer,ΔH relative to the lowest isomer listed (kJ/mol)
O=C(O)CCOP(=O)(O)O,0.0
CC(=O)OCOP(=O)(O)O,24.0
O=C(CCO)OP(=O)(O)O,34.1
COC(=O)COP(=O)(O)O,50.4
CO[P@](=O)(O)OCC(=O)O,61.5
COCC(=O)OP(=O)(O)O,93.6
O=C(CO)COP(=O)(O)O,94.1
O=C[C@H](CO)OP(=O)(O)O,98.3
O=C[C@H](O)COP(=O)(O)O,103.8